## Computed electron affinities of radicals (isolated molecules, 298.15 K, ±0.019 eV)

{"radical": "[NH]c1ccc(O)s1", "anion": "[NH-]c1ccc(O)s1", "electron_affinity_ev": 1.282}
{"radical": "Nc1ccc([O])s1", "anion": "Nc1ccc([O-])s1", "electron_affinity_ev": 1.579}
{"radical": "CC(C)([CH]C#N)CO", "anion": "CC(C)([CH-]C#N)CO", "electron_affinity_ev": 1.651}
{"radical": "CC(C[O])ON=O", "anion": "CC(C[O-])ON=O", "electron_affinity_ev": 2.367}
{"radical": "CC(C)(C[O])CC#N", "anion": "CC(C)(C[O-])CC#N", "electron_affinity_ev": 2.478}